Vibrations (calculated, isolated molecules, harmonic)

Cc1nncn1C(C)(C)C, C7H13N3:

Frequencies (harmonic, cm-1): 59, 125, 194, 201, 246, 254, 292, 306, 323, 345, 374, 382, 457, 494, 596, 671, 695, 706, 832, 842, 943, 948, 964, 968, 1022, 1056, 1058, 1068, 1074, 1148, 1222, 1258, 1273, 1287, 1356, 1401, 1408, 1410, 1423, 1438, 1484, 1489, 1492, 1496, 1508, 1511, 1517, 1531, 1541, 1561, 3044, 3046, 3052, 3056, 3122, 3123, 3124, 3130, 3133, 3136, 3153, 3157, 3294
Zero-point energy: 525 kJ/mol
Entropy at 298.15 K (vibrations below 60 cm^-1 counted as 60): 406.6 J/(mol K)
Rotational constants (GHz): 2.056, 1.214, 0.922

Cc1nncn1[C@@H](C)[C@@]1(OC(F)(F)F)CCC[C@@H]2CNS[C@@H]21, C13H19F3N4OS:

Frequencies (harmonic, cm-1): 34, 48, 61, 72, 82, 107, 127, 158, 176, 185, 198, 207, 217, 237, 248, 276, 290, 299, 302, 342, 367, 372, 394, 439, 457, 476, 488, 530, 580, 591, 622, 638, 668, 673, 677, 688, 710, 729, 742, 762, 790, 819, 826, 848, 888, 917, 918, 932, 958, 989, 999, 1009, 1018, 1029, 1043, 1057, 1069, 1077, 1089, 1098, 1120, 1140, 1155, 1172, 1176, 1188, 1202, 1213, 1232, 1239, 1254, 1265, 1288, 1303, 1319, 1336, 1342, 1345, 1357, 1376, 1380, 1387, 1404, 1405, 1417, 1419, 1430, 1432, 1488, 1490, 1491, 1502, 1506, 1510, 1515, 1524, 1540, 1574, 3032, 3048, 3050, 3052, 3055, 3056, 3063, 3070, 3097, 3108, 3109, 3123, 3130, 3131, 3139, 3150, 3160, 3272, 3486
Zero-point energy: 870 kJ/mol
Entropy at 298.15 K (vibrations below 60 cm^-1 counted as 60): 598.7 J/(mol K)
Rotational constants (GHz): 0.355, 0.279, 0.221

Cc1nncn1[C@@H](C)[C@@]1(OC(F)(F)F)CCC[C@@H]2CNS[C@H]21, C13H19F3N4OS:

Frequencies (harmonic, cm-1): 22, 46, 64, 69, 71, 84, 119, 139, 146, 161, 174, 184, 209, 226, 237, 261, 267, 299, 305, 352, 370, 400, 400, 431, 437, 459, 507, 518, 535, 568, 587, 615, 628, 674, 682, 690, 692, 706, 748, 766, 793, 846, 867, 882, 888, 910, 918, 957, 960, 995, 1012, 1013, 1032, 1042, 1049, 1053, 1068, 1074, 1105, 1119, 1127, 1135, 1148, 1174, 1188, 1191, 1197, 1215, 1227, 1254, 1257, 1282, 1297, 1306, 1320, 1336, 1346, 1357, 1368, 1379, 1383, 1396, 1405, 1413, 1417, 1422, 1428, 1442, 1489, 1491, 1495, 1497, 1497, 1502, 1508, 1515, 1540, 1570, 3006, 3028, 3042, 3046, 3054, 3058, 3070, 3076, 3083, 3099, 3105, 3109, 3113, 3132, 3140, 3156, 3165, 3285, 3479
Zero-point energy: 868 kJ/mol
Entropy at 298.15 K (vibrations below 60 cm^-1 counted as 60): 611.9 J/(mol K)
Rotational constants (GHz): 0.337, 0.247, 0.186

Cc1nncn1[C@@H](C)[C@@]1(OC(F)(F)F)CCC[C@H]2CNS[C@@H]21, C13H19F3N4OS:

Frequencies (harmonic, cm-1): 20, 55, 61, 82, 98, 102, 108, 137, 146, 157, 160, 203, 210, 224, 235, 247, 260, 276, 307, 326, 358, 376, 392, 417, 446, 467, 477, 506, 533, 595, 614, 624, 641, 675, 683, 692, 697, 706, 753, 772, 800, 843, 846, 868, 879, 906, 914, 956, 959, 975, 1001, 1016, 1022, 1043, 1051, 1057, 1073, 1074, 1098, 1107, 1114, 1139, 1144, 1179, 1196, 1205, 1217, 1227, 1234, 1246, 1250, 1272, 1278, 1320, 1324, 1336, 1338, 1354, 1372, 1383, 1387, 1395, 1401, 1408, 1412, 1426, 1429, 1444, 1487, 1494, 1495, 1500, 1503, 1505, 1506, 1509, 1542, 1573, 2996, 3017, 3045, 3051, 3054, 3058, 3063, 3066, 3081, 3098, 3109, 3110, 3116, 3120, 3137, 3160, 3163, 3278, 3502
Zero-point energy: 868 kJ/mol
Entropy at 298.15 K (vibrations below 60 cm^-1 counted as 60): 609.4 J/(mol K)
Rotational constants (GHz): 0.350, 0.240, 0.212

Cc1nncn1[C@@H](C)[C@@]1(OC(F)(F)F)CCC[C@H]2CNS[C@H]21, C13H19F3N4OS:

Frequencies (harmonic, cm-1): 40, 42, 70, 79, 84, 90, 120, 141, 159, 166, 180, 187, 209, 230, 237, 249, 272, 278, 304, 324, 331, 378, 383, 437, 448, 475, 491, 522, 544, 601, 618, 641, 664, 668, 683, 687, 692, 716, 730, 757, 805, 816, 859, 869, 874, 903, 926, 942, 961, 981, 992, 1010, 1016, 1033, 1043, 1049, 1070, 1074, 1079, 1096, 1115, 1135, 1151, 1173, 1184, 1195, 1216, 1230, 1235, 1243, 1267, 1288, 1291, 1301, 1317, 1340, 1345, 1349, 1370, 1376, 1390, 1399, 1408, 1408, 1418, 1424, 1430, 1446, 1478, 1494, 1495, 1498, 1503, 1505, 1511, 1516, 1544, 1575, 3032, 3047, 3048, 3054, 3058, 3061, 3079, 3079, 3090, 3097, 3107, 3108, 3117, 3123, 3137, 3156, 3160, 3255, 3509
Zero-point energy: 869 kJ/mol
Entropy at 298.15 K (vibrations below 60 cm^-1 counted as 60): 606.9 J/(mol K)
Rotational constants (GHz): 0.390, 0.257, 0.214

Cc1nncn1[C@@H](C)C[C@@](C)(CN)n1ncc(C#N)c1NC(N)=O, C14H21N9O:

Frequencies (harmonic, cm-1): 28, 39, 48, 63, 72, 84, 95, 104, 123, 132, 134, 150, 161, 186, 201, 212, 222, 241, 258, 272, 281, 290, 309, 338, 339, 361, 369, 381, 388, 416, 455, 475, 483, 489, 503, 547, 580, 588, 612, 648, 670, 681, 688, 695, 706, 708, 713, 775, 854, 859, 874, 879, 887, 898, 915, 943, 961, 998, 1004, 1015, 1021, 1034, 1050, 1071, 1088, 1112, 1123, 1125, 1149, 1164, 1192, 1212, 1217, 1228, 1236, 1264, 1295, 1310, 1325, 1336, 1352, 1374, 1393, 1397, 1405, 1407, 1418, 1424, 1425, 1429, 1438, 1481, 1487, 1489, 1496, 1502, 1504, 1511, 1514, 1516, 1528, 1549, 1564, 1616, 1648, 1677, 1788, 2288, 3031, 3048, 3050, 3054, 3056, 3069, 3081, 3113, 3123, 3129, 3129, 3137, 3156, 3163, 3250, 3263, 3504, 3508, 3590, 3602, 3715
Zero-point energy: 971 kJ/mol
Entropy at 298.15 K (vibrations below 60 cm^-1 counted as 60): 672.5 J/(mol K)
Rotational constants (GHz): 0.299, 0.258, 0.212